Effects of one substituent, calculated (isolated molecules, 298.15 K, machine-learned potential, ±3 kJ/mol):

Deprotonation enthalpy:

substituent	molecule	product	deprotonation enthalpy (kJ/mol)
nitro	CN(C)CC(=O)c1cccc([N+](=O)[O-])c1	CN(C)[CH-]C(=O)c1cccc([N+](=O)[O-])c1	1459
acetamido	CC(=O)Nc1cccc(C(=O)CN(C)C)c1	CC(=O)Nc1cccc(C(=O)[CH-]N(C)C)c1	1484
ethynyl	C#Cc1cccc(C(=O)CN(C)C)c1	C#Cc1cccc(C(=O)[CH-]N(C)C)c1	1487
methylsulfonyl	CN(C)CC(=O)c1cccc(S(C)(=O)=O)c1	CN(C)[CH-]C(=O)c1cccc(S(C)(=O)=O)c1	1466
vinyl	C=Cc1cccc(C(=O)CN(C)C)c1	C=Cc1cccc(C(=O)[CH-]N(C)C)c1	1496
hydroxymethyl	CN(C)CC(=O)c1cccc(CO)c1	CN(C)[CH-]C(=O)c1cccc(CO)c1	1488
carbamoyl	CN(C)CC(=O)c1cccc(C(N)=O)c1	CN(C)[CH-]C(=O)c1cccc(C(N)=O)c1	1474
formyl	CN(C)CC(=O)c1cccc(C=O)c1	CN(C)[CH-]C(=O)c1cccc(C=O)c1	1471

substituent	molecule	product	deprotonation enthalpy (kJ/mol)
4-cyanophenyl	N#Cc1ccc(CSCC=O)cc1	N#Cc1ccc(CS[CH-]C=O)cc1	1430
aminomethyl	NCCSCC=O	NCCS[CH-]C=O	1450
tert-butyl	CC(C)(C)CSCC=O	CC(C)(C)CS[CH-]C=O	1476
formyl	O=CCSCC=O	O=C[CH-]SCC=O	1439
mercapto	O=CCSCS	O=C[CH-]SCS	1442
methyl	CCSCC=O	CCS[CH-]C=O	1474
acetoxy	CC(=O)OCSCC=O	CC(=O)OCS[CH-]C=O	1452
fluoro	O=CCSCF	O=C[CH-]SCF	1456

Hydrolysis of the C(=O)-N bond with O:

substituent	molecule	product	reaction enthalpy (kJ/mol)
aminomethyl	CSCC(=O)Nc1cccc(CN)c1	CSCC(=O)O + NCc1cccc(N)c1	22
methoxycarbonyl	COC(=O)c1cccc(NC(=O)CSC)c1	COC(=O)c1cccc(N)c1 + CSCC(=O)O	21
methoxy	COc1cccc(NC(=O)CSC)c1	COc1cccc(N)c1 + CSCC(=O)O	24
hydroxy	CSCC(=O)Nc1cccc(O)c1	CSCC(=O)O + Nc1cccc(O)c1	23
carboxy	CSCC(=O)Nc1cccc(C(=O)O)c1	CSCC(=O)O + Nc1cccc(C(=O)O)c1	21
ethyl	CCc1cccc(NC(=O)CSC)c1	CCc1cccc(N)c1 + CSCC(=O)O	23
formyl	CSCC(=O)Nc1cccc(C=O)c1	CSCC(=O)O + Nc1cccc(C=O)c1	20
amino	CSCC(=O)Nc1cccc(N)c1	CSCC(=O)O + Nc1cccc(N)c1	24